Bonds broken and formed, computed (isolated molecules, 298.15 K, bond dissociation enthalpies in kJ/mol, ±2 kJ/mol)

O=Cc1ccnc(O)c1 + CCl → C + O=Cc1cc(O)ncc1Cl
Broken: H-C in O=Cc1ccnc(O)c1 484.4, C-Cl in CCl 349.7
Formed: H-C in C 438.0, C-Cl in O=Cc1cc(O)ncc1Cl 403.0
ΔH = 834.1 - 841.0 = -6.9 kJ/mol

Oc1cc(CF)ccn1 + C → CCc1ccnc(O)c1 + F
Broken: C-F in Oc1cc(CF)ccn1 418.4, C-H in C 438.0
Formed: C-C in CCc1ccnc(O)c1 330.8, F-H in F 570.3
ΔH = 856.4 - 901.1 = -44.7 kJ/mol

Oc1cc(S)ccn1 + CCl → CO + Sc1ccnc(Cl)c1
Broken: O-C in Oc1cc(S)ccn1 481.6, C-Cl in CCl 349.7
Formed: O-C in CO 384.1, C-Cl in Sc1ccnc(Cl)c1 387.8
ΔH = 831.3 - 771.9 = 59.4 kJ/mol